Calculated geometry (gas phase, Å, at the energy minimum):

c1cc(Oc2c[nH]c(CN[C@H]3CNC[C@@H]4CCCC[C@H]43)n2)ccn1, C18H25N5O

Rotational constants (GHz): 0.555, 0.096, 0.091

49
c1cc(Oc2c[nH]c(CN[C@H]3CNC[C@@H]4CCCC[C@H]43)n2)ccn1 C18H25N5O
C 5.178 0.899 3.522
C 3.820 1.038 3.259
C 2.982 1.322 4.330
O 1.639 1.524 4.228
C 1.041 1.251 3.028
C 0.383 2.151 2.239
N -0.106 1.394 1.200
C 0.266 0.113 1.418
C -0.083 -1.010 0.498
N -1.500 -1.379 0.519
C -2.445 -0.949 -0.513
C -3.005 0.457 -0.287
N -2.139 1.510 -0.834
C -1.979 1.359 -2.282
C -1.270 0.054 -2.592
C -1.092 -0.145 -4.094
C -0.400 -1.470 -4.397
C -1.169 -2.642 -3.794
C -1.373 -2.453 -2.294
C -2.056 -1.122 -1.998
N 0.975 -0.012 2.526
C 3.534 1.444 5.600
C 4.902 1.282 5.739
N 5.736 1.014 4.728
H 5.854 0.679 2.706
H 3.435 0.916 2.259
H 0.226 3.209 2.331
H -0.719 1.666 0.428
H 0.276 -0.781 -0.507
H 0.492 -1.863 0.855
H -1.569 -2.379 0.615
H -3.297 -1.615 -0.351
H -3.995 0.498 -0.761
H -3.127 0.620 0.782
H -2.582 2.402 -0.651
H -2.954 1.362 -2.793
H -1.401 2.203 -2.661
H -0.275 0.102 -2.140
H -2.077 -0.132 -4.573
H -0.522 0.687 -4.513
H -0.294 -1.602 -5.474
H 0.611 -1.449 -3.979
H -0.644 -3.578 -3.988
H -2.146 -2.717 -4.281
H -1.970 -3.274 -1.887
H -0.403 -2.490 -1.791
H -3.014 -1.126 -2.539
H 2.901 1.660 6.447
H 5.355 1.371 6.718

c1cc(Oc2ccc3c(c2)CC3)ncn1, C12H10N2O

Rotational constants (GHz): 1.785, 0.314, 0.294

25
c1cc(Oc2ccc3c(c2)CC3)ncn1 C12H10N2O
C -4.235 1.299 1.205
C -3.316 1.624 0.233
C -2.061 1.022 0.355
O -1.144 1.332 -0.582
C 0.099 0.697 -0.532
C 1.193 1.484 -0.188
C 2.488 0.956 -0.203
C 2.597 -0.371 -0.572
C 1.490 -1.140 -0.909
C 0.202 -0.640 -0.907
C 2.319 -2.381 -1.183
C 3.574 -1.508 -0.811
N -1.758 0.194 1.335
C -2.736 -0.043 2.218
N -3.962 0.456 2.217
H -5.231 1.719 1.186
H -3.536 2.300 -0.579
H 1.015 2.515 0.083
H 3.335 1.574 0.062
H -0.678 -1.211 -1.165
H 2.138 -3.217 -0.510
H 2.303 -2.737 -2.211
H 4.120 -1.851 0.066
H 4.273 -1.354 -1.631
H -2.487 -0.721 3.023

c1cc(Oc2ccc3c(c2)CCN3)c2cnsc2c1, C15H12N2OS

Rotational constants (GHz): 1.128, 0.149, 0.145

31
c1cc(Oc2ccc3c(c2)CCN3)c2cnsc2c1 C15H12N2OS
C -0.431 2.713 -2.257
C -0.083 1.661 -1.387
C 0.686 0.613 -1.849
O 1.088 -0.454 -1.102
C 0.665 -0.497 0.221
C 1.482 0.030 1.208
C 1.104 -0.050 2.549
C -0.098 -0.670 2.857
C -0.915 -1.202 1.855
C -0.545 -1.117 0.526
C -2.152 -1.764 2.506
C -1.697 -1.901 3.967
N -0.701 -0.827 4.112
C 1.113 0.611 -3.191
C 1.906 -0.343 -3.901
N 2.145 -0.073 -5.158
S 1.426 1.364 -5.588
C 0.750 1.671 -4.033
C -0.030 2.742 -3.576
H -1.033 3.522 -1.869
H -0.416 1.678 -0.360
H 2.415 0.495 0.923
H 1.739 0.361 3.321
H -1.157 -1.520 -0.269
H -2.483 -2.709 2.082
H -2.972 -1.047 2.429
H -1.239 -2.884 4.119
H -2.508 -1.774 4.679
H -0.062 -0.938 4.883
H 2.308 -1.248 -3.470
H -0.305 3.557 -4.228

c1cc(Oc2nccnn2)c2ccnnc2c1, C11H7N5O

Rotational constants (GHz): 0.962, 0.339, 0.288

24
c1cc(Oc2nccnn2)c2ccnnc2c1 C11H7N5O
C -0.592 2.381 -1.994
C 0.278 1.265 -1.906
C 0.533 0.702 -0.692
O 1.445 -0.346 -0.598
C 0.952 -1.592 -0.489
N 1.893 -2.532 -0.374
C 1.409 -3.755 -0.275
C 0.032 -3.991 -0.288
N -0.834 -2.996 -0.399
N -0.364 -1.754 -0.505
C -0.035 1.219 0.496
C 0.198 0.725 1.787
C -0.441 1.353 2.822
N -1.278 2.413 2.666
N -1.503 2.892 1.479
C -0.903 2.327 0.391
C -1.178 2.901 -0.874
H -0.788 2.814 -2.964
H 0.739 0.851 -2.790
H 2.121 -4.565 -0.180
H -0.384 -4.983 -0.205
H 0.861 -0.111 1.960
H -0.314 1.035 3.847
H -1.847 3.748 -0.913

c1cc(S[C@H]2C[C@@H]3CCCC[C@H]32)c2ccncc2c1, C17H19NS

Rotational constants (GHz): 0.579, 0.247, 0.216

38
c1cc(S[C@H]2C[C@@H]3CCCC[C@H]32)c2ccncc2c1 C17H19NS
C -1.052 3.330 1.550
C -1.359 2.580 0.396
C -0.370 2.019 -0.381
S -0.781 1.068 -1.819
C -1.914 -0.147 -1.103
C -2.128 -1.312 -2.122
C -0.967 -2.042 -1.415
C -0.777 -3.500 -1.078
C 0.388 -3.535 -0.071
C 0.203 -2.604 1.141
C -0.097 -1.139 0.776
C -1.266 -1.204 -0.176
C 0.996 2.225 -0.028
C 2.095 1.698 -0.748
C 3.369 1.953 -0.315
N 3.669 2.695 0.785
C 2.659 3.185 1.461
C 1.294 2.995 1.122
C 0.254 3.540 1.908
H -1.856 3.748 2.139
H -2.394 2.448 0.113
H -2.804 0.358 -0.737
H -2.028 -1.081 -3.181
H -3.092 -1.787 -1.939
H -0.037 -1.662 -1.850
H -1.685 -3.906 -0.623
H -0.538 -4.115 -1.948
H 1.300 -3.243 -0.600
H 0.547 -4.553 0.286
H 1.097 -2.656 1.765
H -0.624 -2.982 1.750
H 0.765 -0.686 0.281
H -0.304 -0.559 1.677
H -2.111 -1.678 0.342
H 1.925 1.097 -1.629
H 4.219 1.556 -0.853
H 2.897 3.775 2.340
H 0.505 4.122 2.785